**Reaction thermochemistry, computed (isolated molecules, 298.15 K, machine-learned potential, ±0.03 eV)**

reaction: type | ΔH (eV) | Gibbs energy of reaction (eV) | log10 K
CNC(=O)C(N)CF + C ⇌ CF + CNC(=O)C(C)N: exchange of groups with methane | 0.250 | 0.193 | -3.3
CNC(=O)C(N)CF + ClCl ⇌ NC(CF)C(=O)NCCl + Cl: chlorination of a saturated carbon | -1.287 | -1.234 | 20.9
CNC(=O)C(N)CF + C ⇌ CCF + CNC(=O)CN: exchange of groups with methane | 0.218 | 0.113 | -1.9
CNC(=O)C(N)CF + O ⇌ CN + NC(CF)C(=O)O: hydrolysis of the C(=O)-N bond | 0.405 | 0.371 | -6.3
CNC(=O)C(N)CF + ClCl ⇌ CNC(=O)C(N)(Cl)CF + Cl: chlorination of a saturated carbon | -1.281 | -1.237 | 20.9
CSC(NC(C)=O)c1ccccc1 + ClCl ⇌ CSC(NC(C)=O)c1ccccc1Cl + Cl: chlorination of the aromatic ring | -1.243 | -1.204 | 20.3
CSC(NC(C)=O)c1ccccc1 + ClCl ⇌ CSC(NC(=O)CCl)c1ccccc1 + Cl: chlorination of a saturated carbon | -1.166 | -1.104 | 18.7
CSC(NC(C)=O)c1ccccc1 + ClCl ⇌ CC(=O)NC(SCCl)c1ccccc1 + Cl: chlorination of a saturated carbon | -1.204 | -1.136 | 19.2
CSC(NC(C)=O)c1ccccc1 + O[N+](=O)[O-] ⇌ CSC(NC(C)=O)c1ccccc1[N+](=O)[O-] + O: nitration of the aromatic ring with nitric acid | -1.158 | -1.071 | 18.1
CSC(NC(C)=O)c1ccccc1 + C ⇌ CC + CSC(NC=O)c1ccccc1: exchange of groups with methane | 0.395 | 0.389 | -6.6
CSC(NC(C)=O)c1ccccc1 + C ⇌ CSCNC(C)=O + Cc1ccccc1: exchange of groups with methane | 0.175 | 0.042 | -0.7
CSC(NC(C)=O)c1ccccc1 + O[N+](=O)[O-] ⇌ CSC(NC(C)=O)c1ccc([N+](=O)[O-])cc1 + O: nitration of the aromatic ring with nitric acid | -1.293 | -1.228 | 20.8
CSC(NC(C)=O)c1ccccc1 + ClCl ⇌ CSC(NC(C)=O)c1ccc(Cl)cc1 + Cl: chlorination of the aromatic ring | -1.249 | -1.223 | 20.7
CC(=O)CC(=S)c1ccc(Cl)cc1 + O[N+](=O)[O-] ⇌ CC(=O)CC(=S)c1ccc(Cl)c([N+](=O)[O-])c1 + O: nitration of the aromatic ring with nitric acid | -0.963 | -0.888 | 15.0
CC(=O)CC(=S)c1ccc(Cl)cc1 + O ⇌ CC(O)(O)CC(=S)c1ccc(Cl)cc1: hydration of the carbonyl group | -0.294 | 0.240 | -4.1
CC(=O)CC(=S)c1ccc(Cl)cc1 + ClCl ⇌ CC(=O)CC(=S)c1ccc(Cl)c(Cl)c1 + Cl: chlorination of the aromatic ring | -1.157 | -1.115 | 18.8
CC(=O)CC(=S)c1ccc(Cl)cc1 + ClCl ⇌ CC(=O)C(Cl)C(=S)c1ccc(Cl)cc1 + Cl: chlorination of a saturated carbon | -1.049 | -1.013 | 17.1
CC(=O)CC(=S)c1ccc(Cl)cc1 + ClCl ⇌ CC(=O)CC(=S)c1ccc(Cl)cc1Cl + Cl: chlorination of the aromatic ring | -1.081 | -1.074 | 18.2
CC(=O)CC(=S)c1ccc(Cl)cc1 + C ⇌ CC=O + CCC(=S)c1ccc(Cl)cc1: exchange of groups with methane | 0.404 | 0.306 | -5.2
CC(=O)CC(=S)c1ccc(Cl)cc1 + CO ⇌ COC(C)(O)CC(=S)c1ccc(Cl)cc1: addition of methanol to the carbonyl group | -0.453 | 0.150 | -2.5
CC(=O)CC(=S)c1ccc(Cl)cc1 + ClCl ⇌ O=C(CCl)CC(=S)c1ccc(Cl)cc1 + Cl: chlorination of a saturated carbon | -1.043 | -0.999 | 16.9